# Calculated reaction thermochemistry (isolated molecules, 298.15 K, ±0.8 kcal/mol)

reaction: type | heat of reaction (kcal/mol) | Gibbs energy of reaction (kcal/mol)
CC(=O)CNS(=O)(=O)c1cccc(CCBr)c1 → C=Cc1cccc(S(=O)(=O)NCC(C)=O)c1 + hydrogen bromide (Br): reverse of the addition of hydrogen bromide to the C=C bond | 15.7 | 4.5
C=Cc1cccc(S(=O)(=O)NC)c1 + acetone (CC(C)=O) → C=Cc1cccc(S(=O)(=O)NCC(C)=O)c1 + methane (C): reverse of the exchange of groups with methane | -5.1 | -1.7
CC(C)(C)c1nc([N+](=O)[O-])ccc1C(F)(F)F + water (O) → CC(C)(C)c1ncccc1C(F)(F)F + nitric acid (O[N+](=O)[O-]): reverse of the nitration of the aromatic ring with nitric acid | 28.3 | 26.9
CC(C)(C)c1ncc(Cl)cc1C(F)(F)F + hydrogen chloride (Cl) → CC(C)(C)c1ncccc1C(F)(F)F + chlorine (ClCl): reverse of the chlorination of the aromatic ring | 27.8 | 27.3
C=COC(C=CSC)C(C)(C)CCl + hydrogen chloride (Cl) → C=COC(C=CSC)C(C)(C)C + chlorine (ClCl): reverse of the chlorination of a saturated carbon | 27.2 | 26.8
C=COC(C(Cl)CSC)C(C)(C)C → C=COC(C=CSC)C(C)(C)C + hydrogen chloride (Cl): reverse of the addition of hydrogen chloride to the C=C bond | 9.0 | -2.0
CC(=O)Nc1cc(Cl)c(C(F)(F)F)cn1 + hydrogen chloride (Cl) → CC(=O)Nc1ccc(C(F)(F)F)cn1 + chlorine (ClCl): reverse of the chlorination of the aromatic ring | 26.3 | 25.5
O=C(CCl)Nc1ccc(C(F)(F)F)cn1 + hydrogen chloride (Cl) → CC(=O)Nc1ccc(C(F)(F)F)cn1 + chlorine (ClCl): reverse of the chlorination of a saturated carbon | 25.9 | 24.7
O=C(CCl)Nc1cccc(C(=O)O)c1 + hydrogen chloride (Cl) → CC(=O)Nc1cccc(C(=O)O)c1 + chlorine (ClCl): reverse of the chlorination of a saturated carbon | 26.7 | 25.5
COC(=O)c1cccc(NC(C)=O)c1 + water (O) → CC(=O)Nc1cccc(C(=O)O)c1 + methanol (CO): reverse of the esterification with methanol | 5.0 | 3.7
COc1ncc(S(C)=O)cn1 + water (O) → COc1ncc(SC)cn1 + hydrogen peroxide (OO): reverse of the oxidation of the sulfur atom with hydrogen peroxide | 49.3 | 47.6
COc1ncc(SC)c([N+](=O)[O-])n1 + water (O) → COc1ncc(SC)cn1 + nitric acid (O[N+](=O)[O-]): reverse of the nitration of the aromatic ring with nitric acid | 25.3 | 23.8